## Enthalpies of isomers of C12H14O3 (calculated, isolated molecules, 298.15 K, ±0.011 eV)

isomer: enthalpy above the lowest of these (eV)
CCC(=O)/C=C\[C@H](O)Oc1ccccc1: 0.020
CCC(=O)/C=C/[C@H](O)Oc1ccccc1: 0.000